Dissociation curves (calculated, isolated molecules, molecules kept rigid in the shapes that they have in contact, zero with the same shapes far apart, machine-learned potential, ±0.004 eV)

**CSBCC=O and O, O···H**

distance (Å): energy (eV)
1.53: -0.113
1.73: -0.278
1.93: -0.314
2.13: -0.295
2.33: -0.258
2.63: -0.200
2.93: -0.150
3.43: -0.095
3.93: -0.062
4.93: -0.030
5.93: -0.017
7.93: -0.007

**C#C and c1ccoc1, C···C**

3.24: -0.047
3.44: -0.091
3.64: -0.101
3.84: -0.095
4.04: -0.084
4.34: -0.065
4.64: -0.049
5.14: -0.030
5.64: -0.019
6.64: -0.008
7.64: -0.004
9.64: -0.001

**C=CCB(O)O and COC, H···O**

1.40: -0.069
1.60: -0.317
1.80: -0.370
2.00: -0.343
2.20: -0.291
2.50: -0.211
2.80: -0.148
3.30: -0.081
3.80: -0.046
4.80: -0.017
5.80: -0.007
7.80: -0.002

**C[Si](C)(C)C=N and N#Cc1ccccc1, Si···N**

3.50: -0.190
3.70: -0.251
3.90: -0.267
4.10: -0.257
4.30: -0.234
4.60: -0.192
4.90: -0.152
5.40: -0.099
5.90: -0.065
6.90: -0.030
7.90: -0.016
9.90: -0.006